Conformers, computed (isolated molecules, atoms numbered as in the SMILES, hydrogens last, from a machine-learned potential, ±0.1 kcal/mol)

CN(C)c1c[nH]c2cc(O)ccc12

| conformer | shape | ΔE (kcal/mol) |
| --- | --- | --- |
| 1 | C1-N2-C4-C5 8°; C8-C9-O10-H23 -179° | 0.00 |
| 2 | C1-N2-C4-C5 118°; C8-C9-O10-H23 -1° | 0.30 |
| 3 | C1-N2-C4-C5 -116°; C8-C9-O10-H23 180° | 2.09 |
| 4 | C1-N2-C4-C5 -117°; C8-C9-O10-H23 0° | 2.38 |

CN(C)c1ccc2c(Br)c[nH]c2c1

| conformer | shape | ΔE (kcal/mol) |
| --- | --- | --- |
| 1 | C1-N2-C4-C5 179° | 0.00 |
| 2 | C1-N2-C4-C5 -129° | 0.87 |

CN(C)c1ccc2c(C=O)c[nH]c2c1

| conformer | shape | ΔE (kcal/mol) |
| --- | --- | --- |
| 1 | C1-N2-C4-C5 170°; C7-C8-C9-O10 0° | 0.00 |
| 2 | C1-N2-C4-C5 -54°; C7-C8-C9-O10 179° | 1.58 |

CN(C)c1ccc2c(CO)c[nH]c2c1

| conformer | shape | ΔE (kcal/mol) |
| --- | --- | --- |
| 1 | C1-N2-C4-C5 -54°; C7-C8-C9-O10 -61°; C8-C9-O10-H25 -45° | 0.00 |
| 2 | C1-N2-C4-C5 173°; C7-C8-C9-O10 76°; C8-C9-O10-H25 -36° | 0.91 |
| 3 | C1-N2-C4-C5 -132°; C7-C8-C9-O10 -71°; C8-C9-O10-H25 17° | 1.67 |
| 4 | C1-N2-C4-C5 25°; C7-C8-C9-O10 -65°; C8-C9-O10-H25 173° | 1.96 |
| 5 | C1-N2-C4-C5 -165°; C7-C8-C9-O10 180°; C8-C9-O10-H25 179° | 2.01 |